## Reaction thermochemistry, computed (gas phase, 298.15 K, ±0.8 kcal/mol)

reaction: type | ΔH (kcal/mol) | ΔG (kcal/mol)
CCNc1cccc(N)c1 + C (methane) -> CC (ethane) + CNc1cccc(N)c1: exchange of groups with methane | 4.5 | 3.7
CCNc1cccc(N)c1 + O[N+](=O)[O-] (nitric acid) -> CCNc1cccc(N)c1[N+](=O)[O-] + O (water): nitration of the aromatic ring with nitric acid | -33.3 | -31.4
CCNc1cccc(NC(C)=O)c1 + O[N+](=O)[O-] (nitric acid) -> CCNc1ccc([N+](=O)[O-])c(NC(C)=O)c1 + O (water): nitration of the aromatic ring with nitric acid | -34.4 | -32.7
CCNc1cccc(NC(C)=O)c1 + ClCl (chlorine) -> CC(=O)Nc1cccc(NCCCl)c1 + Cl (hydrogen chloride): chlorination of a saturated carbon | -29.0 | -28.0
CCNc1cccc(S(C)(=O)=O)c1 + ClCl (chlorine) -> CCNc1cc(Cl)cc(S(C)(=O)=O)c1 + Cl (hydrogen chloride): chlorination of the aromatic ring | -28.9 | -28.4
CCNc1cccc(S(C)(=O)=O)c1 + O[N+](=O)[O-] (nitric acid) -> CCNc1cc([N+](=O)[O-])cc(S(C)(=O)=O)c1 + O (water): nitration of the aromatic ring with nitric acid | -29.2 | -27.8
CCNc1cccc(SC)c1 + O[N+](=O)[O-] (nitric acid) -> CCNc1cc(SC)ccc1[N+](=O)[O-] + O (water): nitration of the aromatic ring with nitric acid | -33.8 | -32.3
CCNc1cccc(SC)c1 + ClCl (chlorine) -> CCNc1cccc(SC)c1Cl + Cl (hydrogen chloride): chlorination of the aromatic ring | -28.9 | -28.3
CCc1cccc(NC)c1 + ClCl (chlorine) -> CNc1cccc(C(C)Cl)c1 + Cl (hydrogen chloride): chlorination of a saturated carbon | -30.7 | -29.8
CCc1cccc(NC)c1 + ClCl (chlorine) -> CNc1cccc(CCCl)c1 + Cl (hydrogen chloride): chlorination of a saturated carbon | -29.3 | -28.8
CCc1cccc(NCC(=O)O)c1 + CN (methylamine) -> CCc1cccc(NCC(=O)NC)c1 + O (water): condensation of the acid with methylamine | -7.1 | -6.5
CCc1cccc(NCC(=O)O)c1 + ClCl (chlorine) -> CCc1cccc(NCC(=O)O)c1Cl + Cl (hydrogen chloride): chlorination of the aromatic ring | -30.7 | -29.7
CCc1cccc(NCC(C)(C)C)c1 + C (methane) -> CC(C)C (isobutane) + CCNc1cccc(CC)c1: exchange of groups with methane | 4.6 | 2.4
CCc1cccc(NCC(C)(C)C)c1 + ClCl (chlorine) -> CC(C)(C)CNc1cccc(CCCl)c1 + Cl (hydrogen chloride): chlorination of a saturated carbon | -28.8 | -28.0
CCc1cccc(NCC(F)(F)F)c1 + ClCl (chlorine) -> CCc1ccc(Cl)c(NCC(F)(F)F)c1 + Cl (hydrogen chloride): chlorination of the aromatic ring | -30.6 | -30.1
CCc1cccc(NCC(F)(F)F)c1 + ClCl (chlorine) -> CCc1cccc(NCC(F)(F)F)c1Cl + Cl (hydrogen chloride): chlorination of the aromatic ring | -30.8 | -29.8